**Effects of one substituent, computed (isolated molecules, 298.15 K, ±2 kJ/mol)**

**Bond dissociation enthalpy**

{"substituent": "cyclopropyl", "molecule": "CC(=O)Nc1ccc2cccc(C3CC3)c2c1", "product": "CC(=O)Nc1ccc2[c]ccc(C3CC3)c2c1 + [H]", "bond_dissociation_enthalpy_kj_per_mol": 473}
{"substituent": "mercapto", "molecule": "CC(=O)Nc1ccc2cccc(S)c2c1", "product": "CC(=O)Nc1ccc2[c]ccc(S)c2c1 + [H]", "bond_dissociation_enthalpy_kj_per_mol": 474}
{"substituent": "ethyl", "molecule": "CCc1cccc2ccc(NC(C)=O)cc12", "product": "CCc1cc[c]c2ccc(NC(C)=O)cc12 + [H]", "bond_dissociation_enthalpy_kj_per_mol": 473}
{"substituent": "acetyl", "molecule": "CC(=O)Nc1ccc2cccc(C(C)=O)c2c1", "product": "CC(=O)Nc1ccc2[c]ccc(C(C)=O)c2c1 + [H]", "bond_dissociation_enthalpy_kj_per_mol": 473}
{"substituent": "methoxycarbonyl", "molecule": "COC(=O)c1cccc2ccc(NC(C)=O)cc12", "product": "COC(=O)c1cc[c]c2ccc(NC(C)=O)cc12 + [H]", "bond_dissociation_enthalpy_kj_per_mol": 473}
{"substituent": "H", "molecule": "CC(=O)Nc1ccc2ccccc2c1", "product": "CC(=O)Nc1ccc2[c]cccc2c1 + [H]", "bond_dissociation_enthalpy_kj_per_mol": 473}
{"substituent": "methoxy", "molecule": "COc1cccc2ccc(NC(C)=O)cc12", "product": "COc1cc[c]c2ccc(NC(C)=O)cc12 + [H]", "bond_dissociation_enthalpy_kj_per_mol": 477}
{"substituent": "bromo", "molecule": "CC(=O)Nc1ccc2cccc(Br)c2c1", "product": "CC(=O)Nc1ccc2[c]ccc(Br)c2c1 + [H]", "bond_dissociation_enthalpy_kj_per_mol": 475}

**Proton affinity**

{"substituent": "aminomethyl", "molecule": "COC1CC(=O)N(CN)C1", "product": "COC1CC(=[OH+])N(CN)C1", "proton_affinity_kj_per_mol": 945}
{"substituent": "amino", "molecule": "COC1CC(=O)N(N)C1", "product": "COC1CC(=[OH+])N(N)C1", "proton_affinity_kj_per_mol": 916}
{"substituent": "nitro", "molecule": "COC1CC(=O)N([N+](=O)[O-])C1", "product": "COC1CC(=[OH+])N([N+](=O)[O-])C1", "proton_affinity_kj_per_mol": 852}
{"substituent": "acetyl", "molecule": "COC1CC(=O)N(C(C)=O)C1", "product": "COC1CC(=[OH+])N(C(C)=O)C1", "proton_affinity_kj_per_mol": 890}
{"substituent": "acetamido", "molecule": "COC1CC(=O)N(NC(C)=O)C1", "product": "COC1CC(=[OH+])N(NC(C)=O)C1", "proton_affinity_kj_per_mol": 910}
{"substituent": "dimethylamino", "molecule": "COC1CC(=O)N(N(C)C)C1", "product": "COC1CC(=[OH+])N(N(C)C)C1", "proton_affinity_kj_per_mol": 941}
{"substituent": "ethyl", "molecule": "CCN1CC(OC)CC1=O", "product": "CCN1CC(OC)CC1=[OH+]", "proton_affinity_kj_per_mol": 922}
{"substituent": "trifluoromethyl", "molecule": "COC1CC(=O)N(C(F)(F)F)C1", "product": "COC1CC(=[OH+])N(C(F)(F)F)C1", "proton_affinity_kj_per_mol": 852}

{"substituent": "chloro", "molecule": "NC(Cl)C(=O)NCCl", "product": "[NH3+]C(Cl)C(=O)NCCl", "proton_affinity_kj_per_mol": 865}
{"substituent": "cyclopropyl", "molecule": "NC(Cl)C(=O)NCC1CC1", "product": "[NH3+]C(Cl)C(=O)NCC1CC1", "proton_affinity_kj_per_mol": 891}
{"substituent": "carbamoyl", "molecule": "NC(=O)CNC(=O)C(N)Cl", "product": "NC(=O)CNC(=O)C([NH3+])Cl", "proton_affinity_kj_per_mol": 906}
{"substituent": "H", "molecule": "CNC(=O)C(N)Cl", "product": "CNC(=O)C([NH3+])Cl", "proton_affinity_kj_per_mol": 883}
{"substituent": "benzyl", "molecule": "NC(Cl)C(=O)NCCc1ccccc1", "product": "[NH3+]C(Cl)C(=O)NCCc1ccccc1", "proton_affinity_kj_per_mol": 911}
{"substituent": "acetoxy", "molecule": "CC(=O)OCNC(=O)C(N)Cl", "product": "CC(=O)OCNC(=O)C([NH3+])Cl", "proton_affinity_kj_per_mol": 895}
{"substituent": "mercapto", "molecule": "NC(Cl)C(=O)NCS", "product": "[NH3+]C(Cl)C(=O)NCS", "proton_affinity_kj_per_mol": 873}
{"substituent": "allyl", "molecule": "C=CCCNC(=O)C(N)Cl", "product": "C=CCCNC(=O)C([NH3+])Cl", "proton_affinity_kj_per_mol": 891}